Calculated geometry and vibrations (isolated molecules, Å, at the energy minimum)

**NC(=O)Cc1ncon1, C4H5N3O2**

Harmonic vibrations (cm^-1): 41, 68, 160, 302, 330, 348, 399, 518, 583, 626, 672, 715, 812, 880, 910, 916, 955, 977, 1008, 1125, 1163, 1207, 1296, 1319, 1372, 1388, 1462, 1530, 1607, 1639, 1774, 3062, 3158, 3279, 3576, 3724
Zero-point energy: 2.783 eV
Entropy at 298.15 K (vibrations below 60 cm^-1 counted as 60): 370.6 J/(mol K)
Rotational constants (GHz): 4.502, 1.034, 0.894

14
NC(=O)Cc1ncon1
C -1.910 0.165 -1.570
H 0.088 1.017 1.686
C 1.444 -0.474 1.020
N -0.276 1.592 -1.352
O 2.608 -0.411 1.358
H -0.189 -1.654 0.574
C 0.639 0.800 0.768
H -2.760 -0.284 -2.052
O -1.348 1.206 -2.171
C -0.324 0.746 -0.363
N -1.348 -0.179 -0.459
H 1.262 -2.490 1.065
H 1.351 1.602 0.601
N 0.763 -1.636 0.896

**CN(/C=C/C#N)CC(N)=O, C6H9N3O**

Harmonic vibrations (cm^-1): 45, 48, 115, 128, 134, 199, 267, 288, 334, 338, 389, 422, 494, 516, 543, 557, 627, 661, 769, 859, 901, 978, 997, 1044, 1096, 1117, 1152, 1236, 1252, 1321, 1358, 1372, 1388, 1435, 1463, 1475, 1498, 1523, 1626, 1685, 1777, 2266, 3011, 3068, 3091, 3129, 3147, 3180, 3220, 3589, 3725
Zero-point energy: 4.144 eV
Entropy at 298.15 K (vibrations below 60 cm^-1 counted as 60): 430.0 J/(mol K)
Rotational constants (GHz): 2.745, 0.636, 0.577

19
CN(/C=C/C#N)CC(N)=O
C 1.711 -1.413 -0.350
H -0.352 -1.580 -0.398
C 0.135 1.239 -1.242
C -2.921 0.542 1.672
N 0.524 -1.988 -0.669
H -0.364 0.058 1.877
C 1.635 -0.021 0.276
H 1.809 -0.141 1.346
N -3.733 0.355 2.480
N 0.400 0.701 0.075
C -0.639 0.486 0.921
H -0.447 0.549 -1.860
H -0.416 2.174 -1.150
H 0.540 -2.942 -0.981
H 1.081 1.437 -1.738
O 2.786 -1.946 -0.529
H -2.276 1.175 -0.271
C -1.941 0.763 0.668
H 2.469 0.550 -0.127

**C1=C[C@H](C2CC2)CCC1, C9H14**

Harmonic vibrations (cm^-1): 84, 88, 165, 242, 287, 312, 410, 450, 470, 548, 664, 732, 777, 822, 832, 867, 898, 907, 925, 968, 980, 997, 1014, 1048, 1072, 1073, 1083, 1116, 1139, 1151, 1184, 1201, 1223, 1230, 1256, 1284, 1293, 1336, 1372, 1382, 1384, 1418, 1434, 1473, 1483, 1493, 1502, 1518, 1698, 2978, 3015, 3018, 3029, 3063, 3078, 3084, 3139, 3143, 3144, 3149, 3167, 3225, 3238
Zero-point energy: 5.688 eV
Entropy at 298.15 K (vibrations below 60 cm^-1 counted as 60): 376.4 J/(mol K)
Rotational constants (GHz): 3.776, 1.031, 0.863

23
C1=C[C@H](C2CC2)CCC1
C 0.196 0.345 -2.251
H 1.794 -0.799 -3.075
H -0.821 -1.141 0.287
H -0.118 0.769 -3.198
C -0.658 0.343 -1.224
C 1.584 -0.223 -2.172
H -2.875 -0.132 1.201
H -1.655 0.747 -1.357
C -0.318 -0.174 0.148
H 2.813 -1.330 -0.782
C -0.846 0.754 1.214
H -2.810 1.546 1.903
H 1.668 0.591 0.398
C 1.760 -1.092 -0.931
H 1.394 -0.946 1.204
H -0.949 0.820 3.438
C -1.161 0.208 2.576
H 2.312 0.595 -2.160
H -1.025 -0.853 2.726
H -0.431 1.754 1.183
C -2.275 0.642 1.657
C 1.187 -0.386 0.291
H 1.232 -2.038 -1.078

**Cc1n[nH]c(CSC2CCCC2)n1, C9H15N3S**

Harmonic vibrations (cm^-1): 9, 22, 44, 59, 106, 129, 153, 231, 250, 273, 316, 357, 367, 435, 520, 566, 588, 647, 705, 710, 722, 754, 792, 834, 875, 902, 918, 929, 943, 968, 1007, 1018, 1035, 1054, 1072, 1073, 1105, 1152, 1156, 1176, 1198, 1245, 1261, 1269, 1289, 1296, 1312, 1335, 1345, 1348, 1360, 1378, 1415, 1456, 1488, 1490, 1493, 1496, 1498, 1499, 1519, 1556, 1587, 3035, 3041, 3050, 3052, 3058, 3060, 3067, 3098, 3103, 3107, 3118, 3127, 3129, 3157, 3662
Zero-point energy: 6.507 eV
Entropy at 298.15 K (vibrations below 60 cm^-1 counted as 60): 482.8 J/(mol K)
Rotational constants (GHz): 1.288, 0.392, 0.348

28
Cc1n[nH]c(CSC2CCCC2)n1
N -0.973 -0.172 -2.407
N -2.492 1.396 -1.821
C -1.237 -1.754 -0.484
H 0.303 1.121 2.990
C 0.577 0.086 2.793
C 1.540 -0.794 0.707
H -0.240 2.085 -3.942
H -2.978 0.438 -0.059
H 1.631 -1.867 0.895
H 0.023 -0.533 3.500
H 1.582 -0.628 -0.369
H 2.301 -1.116 3.325
H -0.085 0.620 0.790
H -1.475 1.197 -4.823
H 2.654 0.997 1.160
H -2.028 -2.493 -0.613
C -1.534 -0.524 -1.267
C 2.614 -0.043 1.490
C -1.596 1.008 -2.711
H 2.558 0.603 3.592
N -2.440 0.397 -0.906
C 0.236 -0.275 1.325
C 2.096 -0.122 2.925
H -0.310 -2.183 -0.858
H -1.908 2.686 -3.963
H 3.607 -0.471 1.367
S -1.137 -1.452 1.296
C -1.289 1.794 -3.933

**C=Cc1ccc(S)[nH]1, C6H7NS**

Harmonic vibrations (cm^-1): 80, 150, 154, 208, 280, 315, 455, 491, 504, 584, 623, 672, 733, 794, 867, 895, 952, 965, 990, 1009, 1057, 1060, 1156, 1253, 1301, 1318, 1411, 1434, 1473, 1498, 1585, 1688, 2667, 3151, 3179, 3246, 3248, 3269, 3672
Zero-point energy: 3.124 eV
Entropy at 298.15 K (vibrations below 60 cm^-1 counted as 60): 369.6 J/(mol K)
Rotational constants (GHz): 4.078, 1.026, 0.825

15
C=Cc1ccc(S)[nH]1
H -0.611 3.052 -0.297
H 1.319 -0.629 -0.749
C -0.398 2.000 -0.232
H -0.578 -3.599 0.896
C 0.735 1.390 -0.726
H -1.907 -1.587 1.094
C -0.529 -0.216 0.206
C -1.192 0.989 0.356
H -2.144 1.111 0.844
C -0.924 -1.537 0.645
H 2.910 2.246 -0.605
S 2.075 2.047 -1.634
C -0.194 -2.655 0.543
N 0.639 0.049 -0.455
H 0.799 -2.662 0.114

**C[S@](=O)/C=C\C(=O)CCC(=O)O, C7H10O4S**

Harmonic vibrations (cm^-1): 24, 27, 51, 78, 112, 140, 188, 204, 237, 264, 294, 314, 332, 379, 442, 513, 552, 560, 635, 646, 661, 682, 733, 743, 833, 900, 958, 967, 976, 990, 1000, 1060, 1105, 1128, 1166, 1170, 1220, 1263, 1320, 1325, 1366, 1408, 1438, 1450, 1459, 1462, 1472, 1629, 1738, 1816, 3048, 3053, 3073, 3095, 3129, 3157, 3158, 3178, 3180, 3773
Zero-point energy: 4.543 eV
Entropy at 298.15 K (vibrations below 60 cm^-1 counted as 60): 482.5 J/(mol K)
Rotational constants (GHz): 1.892, 0.369, 0.342

22
C[S@](=O)/C=C\C(=O)CCC(=O)O
H 0.739 -1.871 -3.465
H 1.568 4.067 -0.263
O 1.770 3.488 0.482
S 0.284 -2.719 -1.327
C 0.869 1.767 1.822
O -0.057 -4.086 -1.783
H 1.858 1.319 1.748
H -1.206 1.174 1.834
O -0.299 2.793 -0.018
H 0.852 2.364 2.734
C -1.147 -2.206 -0.380
H -2.132 -1.039 1.056
C -0.120 -0.223 0.664
H -0.157 0.113 2.755
C 0.689 2.709 0.663
H -1.950 -2.925 -0.502
C -0.217 0.714 1.844
O 0.836 -0.212 -0.089
C -0.019 -1.622 -2.726
C -1.231 -1.179 0.472
H -1.010 -1.836 -3.118
H 0.081 -0.590 -2.403